**Tautomers, calculated (isolated molecules, 298.15 K, machine-learned potential, ±0.014 eV)**

tautomer A: tautomer B | ΔH (A to B) (eV) | ΔG (A to B) (eV)
- C=C(O)n1cnnn1: CC(=O)n1cnnn1 | -0.779 | -0.800
- C=C(O)CC(N)C#N: CC(=O)CC(N)C#N | -0.455 | -0.493
- CC(O)=CC(N)C#N: CC(=O)CC(N)C#N | -0.326 | -0.353
- OC(=CCl)C1CO1: O=C(CCl)C1CO1 | -0.225 | -0.245
- OC(CCl)=C1CO1: O=C(CCl)C1CO1 | -0.809 | -0.807
- NC(O)=CPO: NC(=O)CPO | -0.906 | -0.917
- N=C(O)CPO: NC(=O)CPO | -0.631 | -0.646